Calculated geometry and vibrations of CSc1cnc2c(c1)CC[C@@H](C(=O)O)[C@H]2/C=N/c1ccnnn1, C15H15N5O2S (gas phase, Å, at the energy minimum):

Harmonic vibrations (cm^-1): 21, 27, 36, 54, 58, 78, 101, 110, 122, 138, 162, 197, 219, 221, 232, 245, 276, 308, 309, 349, 372, 412, 436, 450, 460, 468, 506, 530, 557, 580, 591, 619, 644, 679, 682, 700, 724, 746, 779, 802, 815, 849, 871, 887, 902, 910, 928, 938, 977, 980, 986, 990, 1000, 1007, 1010, 1025, 1055, 1076, 1086, 1123, 1152, 1159, 1163, 1188, 1204, 1235, 1242, 1261, 1276, 1284, 1296, 1306, 1313, 1336, 1352, 1360, 1371, 1376, 1384, 1413, 1420, 1429, 1478, 1478, 1490, 1496, 1507, 1574, 1595, 1610, 1627, 1697, 1819, 3004, 3022, 3048, 3053, 3067, 3082, 3098, 3124, 3141, 3151, 3162, 3199, 3201, 3223, 3775
Zero-point energy: 182.5 kcal/mol
Entropy at 298.15 K (vibrations below 60 cm^-1 counted as 60): 622.6 J/(mol K)
Rotational constants (GHz): 0.347, 0.132, 0.107

38
C15H15N5O2S
C 1.375 -5.852 0.674
S -0.303 -5.240 0.870
C -0.191 -3.606 0.243
C 0.975 -3.017 -0.248
N 1.017 -1.773 -0.721
C -0.105 -1.049 -0.735
C -1.327 -1.535 -0.258
C -1.351 -2.835 0.231
C -2.584 -0.704 -0.296
C -2.299 0.782 -0.454
C -1.310 0.990 -1.592
C -1.228 2.437 -2.020
O -2.027 3.292 -1.749
O -0.183 2.651 -2.848
C 0.047 0.362 -1.272
C 0.877 1.145 -0.295
N 0.494 2.280 0.137
C 1.349 2.969 1.005
C 0.810 3.792 1.983
C 1.732 4.439 2.773
N 3.053 4.294 2.602
N 3.497 3.515 1.637
N 2.671 2.857 0.839
H 2.079 -5.280 1.274
H 1.352 -6.877 1.035
H 1.675 -5.850 -0.371
H 1.912 -3.556 -0.265
H -2.280 -3.249 0.607
H -3.200 -1.045 -1.133
H -3.164 -0.889 0.609
H -1.878 1.193 0.463
H -3.217 1.329 -0.660
H -1.693 0.467 -2.477
H -0.222 3.583 -3.096
H 0.651 0.287 -2.180
H 1.814 0.684 0.019
H -0.257 3.906 2.096
H 1.441 5.105 3.573